# Reaction enthalpies from bond strengths, computed (gas phase, 298.15 K, bond dissociation enthalpies in kcal/mol, ±0.6 kcal/mol)

CP(C)c1nscc1C(O)n1cncn1 + ClCl (chlorine) -> Cl (hydrogen chloride) + CP(C)c1nscc1C(O)(Cl)n1cncn1: ΔH -28.7 kcal/mol
  broken: H-C in CP(C)c1nscc1C(O)n1cncn1 83.6, Cl-Cl in ClCl (chlorine) 57.8
  formed: H-Cl in Cl (hydrogen chloride) 103.0, C-Cl in CP(C)c1nscc1C(O)(Cl)n1cncn1 67.1